Proton affinities (computed, isolated molecules, 298.15 K, ±0.5 kcal/mol):

N#CC(CCl)CC=O:

ion formed: atom; proton affinity (kcal/mol)
- [NH+]#CC(CCl)CC=O: N; 189.2
- N#CC(CCl)CC=[OH+]: O; 186.1

N#CCC(CC=O)Cc1ccccc1:

- N#CCC(CC=[OH+])Cc1ccccc1: O; 197.8
- [NH+]#CCC(CC=O)Cc1ccccc1: N; 193.2